# Bond strengths (computed, isolated molecules, 298.15 K, machine-learned potential, ±0.5 kcal/mol)

## COP(OC)OCC#N

bond: radicals formed | bond dissociation enthalpy (kcal/mol)
- C-O: [CH3] + COP([O])OCC#N | 60.3
- O-P: C[O] + CO[P]OCC#N | 96.0
- O-P: CO[P]OC + N#CC[O] | 97.9
- C-O: COP([O])OC + [CH2]C#N | 48.1
- C-C: [CH2]OP(OC)OC + [C]#N | 115.2
- C-H: [CH2]OP(OC)OCC#N + [H] | 99.2
- C-H: COP(OC)O[CH]C#N + [H] | 89.2

## COP(OC)OCC(C)(C)C

- C-O: [CH3] + COP([O])OCC(C)(C)C | 57.6
- O-P: C[O] + CO[P]OCC(C)(C)C | 95.3
- O-P: CO[P]OC + CC(C)(C)C[O] | 95.4
- C-O: COP([O])OC + [CH2]C(C)(C)C | 60.7
- C-C: [CH2]OP(OC)OC + C[C](C)C | 86.9
- C-C: COP(OC)OC[C](C)C + [CH3] | 89.0
- C-H: [CH2]OP(OC)OCC(C)(C)C + [H] | 98.1
- C-H: COP(OC)O[CH]C(C)(C)C + [H] | 97.3
- C-H: [CH2]C(C)(C)COP(OC)OC + [H] | 102.7